**Reaction thermochemistry (calculated, isolated molecules, 298.15 K, ±0.8 kcal/mol)**

reaction	reaction enthalpy (kcal/mol)	ΔG (kcal/mol)
C=C(C)CC(=O)OP(=O)(O)O + O ⇌ CC(C)(O)CC(=O)OP(=O)(O)O	-14.8	-1.6
C=C(C)CC(=O)OP(=O)(O)O + O ⇌ CC(CO)CC(=O)OP(=O)(O)O	-7.6	3.7
CC(=O)OCC(=O)Nc1cccc(N(C)C)c1 + O ⇌ CC(=O)O + CN(C)c1cccc(NC(=O)CO)c1	2.0	0.2
CC(=O)OCC(=O)Nc1cccc(N(C)C)c1 + O[N+](=O)[O-] ⇌ CC(=O)OCC(=O)Nc1cc(N(C)C)ccc1[N+](=O)[O-] + O	-34.1	-32.6
CC(=O)Oc1ccc(C#N)cn1 + O[N+](=O)[O-] ⇌ CC(=O)Oc1ccc(C#N)c([N+](=O)[O-])n1 + O	-21.7	-20.2
CC(=O)Oc1ccc(C#N)cn1 + ClCl ⇌ CC(=O)Oc1ccc(C#N)c(Cl)n1 + Cl	-28.1	-27.6
Oc1ccc2cccc(Cc3ccccc3)c2c1 + ClCl ⇌ Oc1ccc2cccc(Cc3ccccc3Cl)c2c1 + Cl	-30.1	-29.2
Oc1ccc2cccc(Cc3ccccc3)c2c1 + O[N+](=O)[O-] ⇌ O=[N+]([O-])c1cc(Cc2ccccc2)c2cc(O)ccc2c1 + O	-31.6	-30.1
c1ccc(Cc2cccnc2)nc1 + O[N+](=O)[O-] ⇌ O=[N+]([O-])c1ccnc(Cc2cccnc2)c1 + O	-28.0	-26.3
c1ccc(Cc2cccnc2)nc1 + ClCl ⇌ ClC(c1cccnc1)c1ccccn1 + Cl	-26.9	-26.2
COc1cc(F)ccn1 + ClCl ⇌ COc1nccc(F)c1Cl + Cl	-24.5	-24.0
COc1cc(F)ccn1 + O[N+](=O)[O-] ⇌ COc1cc(F)cc([N+](=O)[O-])n1 + O	-28.0	-26.7
Cc1ccc(C(C)C)nc1 + O[N+](=O)[O-] ⇌ Cc1cnc(C(C)C)c([N+](=O)[O-])c1 + O	-26.5	-24.9
Cc1ccc(C(C)C)nc1 + ClCl ⇌ Cc1ccc(C(C)CCl)nc1 + Cl	-29.5	-28.8
CCc1ccc(C(C)=O)[nH]1 + ClCl ⇌ CCc1[nH]c(C(C)=O)cc1Cl + Cl	-27.9	-27.4
CCc1ccc(C(C)=O)[nH]1 + C ⇌ CC + CCc1ccc(C=O)[nH]1	9.6	9.4
Nc1ccncc1CO + O[N+](=O)[O-] ⇌ Nc1ccnc([N+](=O)[O-])c1CO + O	-28.1	-27.0
Nc1ccncc1CO + ClCl ⇌ Nc1ccncc1C(O)Cl + Cl	-31.9	-31.0
C=CC(CN)SC=Cc1ccc(C#N)cc1 + C=CC=C ⇌ N#Cc1ccc(C=CSC(CN)C2CC=CCC2)cc1	-38.9	-23.1
C=CC(CN)SC=Cc1ccc(C#N)cc1 + O ⇌ C=CC(CN)SC(O)Cc1ccc(C#N)cc1	-8.4	3.6
CC(=O)NCOC(=O)Cc1ccc(F)cc1 + ClCl ⇌ CC(=O)NC(Cl)OC(=O)Cc1ccc(F)cc1 + Cl	-25.5	-25.4
CC(=O)NCOC(=O)Cc1ccc(F)cc1 + O[N+](=O)[O-] ⇌ CC(=O)NCOC(=O)Cc1ccc(F)cc1[N+](=O)[O-] + O	-25.8	-23.7
O=[N+]([O-])c1cc2ccc(Br)cc2cn1 + ClCl ⇌ O=[N+]([O-])c1cc2c(Cl)cc(Br)cc2cn1 + Cl	-27.5	-27.0
O=[N+]([O-])c1cc2ccc(Br)cc2cn1 + 3 [H][H] ⇌ Nc1cc2ccc(Br)cc2cn1 + 2 O	-116.8	-113.6